**Electron affinities of radicals (computed, isolated molecules, 298.15 K, ±2 kJ/mol)**

radical: anion | electron affinity (kJ/mol)
[CH2]C(=O)NCCCCCN: [CH2-]C(=O)NCCCCCN | 151
CC(=O)CNS(=O)(=O)[CH]C1CC1: CC(=O)CNS(=O)(=O)[CH-]C1CC1 | 212
CC(=O)[CH]NS(=O)(=O)CC1CC1: CC(=O)[CH-]NS(=O)(=O)CC1CC1 | 217
[CH2]C(=O)CNS(=O)(=O)CC1CC1: [CH2-]C(=O)CNS(=O)(=O)CC1CC1 | 265
CC(=O)[N]CCCCCN: CC(=O)[N-]CCCCCN | 266
CC(=O)C[N]S(=O)(=O)CC1CC1: CC(=O)C[N-]S(=O)(=O)CC1CC1 | 304